Geometry and vibrations (calculated, gas phase, Å, at the energy minimum)

C[C@H]1CCC(=O)[C@@H](S)C1, C7H12OS:

21
C7H12OS
C -1.8009 1.4506 -0.9342
C -0.4620 0.8601 -0.5186
C -0.2355 1.0046 0.9824
C 1.0958 0.3879 1.4196
C 1.1944 -1.0490 0.9674
O 1.3981 -1.9600 1.7364
C 0.9742 -1.2367 -0.5277
S 1.0965 -2.9643 -1.0499
C -0.3732 -0.6114 -0.9148
H -1.9556 1.3569 -2.0086
H -2.6185 0.9310 -0.4318
H -1.8642 2.5068 -0.6733
H 0.3370 1.4018 -1.0380
H -0.2640 2.0559 1.2718
H -1.0539 0.5068 1.5113
H 1.2247 0.4152 2.4992
H 1.9177 0.9432 0.9590
H 1.7677 -0.6733 -1.0266
H 1.3151 -3.4259 0.1895
H -0.5210 -0.7257 -1.9894
H -1.1722 -1.1745 -0.4239

Harmonic vibrations (cm^-1): 60, 127, 178, 223, 229, 237, 281, 335, 342, 412, 442, 482, 558, 707, 722, 812, 826, 880, 911, 947, 949, 992, 1025, 1068, 1084, 1117, 1123, 1162, 1192, 1252, 1257, 1279, 1322, 1331, 1347, 1362, 1384, 1402, 1417, 1479, 1489, 1504, 1507, 1508, 1772, 2680, 3002, 3024, 3028, 3032, 3034, 3041, 3082, 3088, 3106, 3114, 3122
Zero-point energy: 468.8 kJ/mol
Entropy at 298.15 K (vibrations below 60 cm^-1 counted as 60): 398.4 J/(mol K)
Rotational constants (GHz): 2.101, 1.027, 0.738

C[C@H]1CCC(=O)[C@H]([N+](=O)[O-])C1, C7H11NO3:

22
C7H11NO3
C 0.5769 -2.4132 -0.2152
C 0.2581 -0.9305 -0.3303
C -1.2487 -0.6928 -0.4025
C -1.5963 0.7965 -0.5192
C -0.9467 1.5647 0.6002
O -1.5480 2.2374 1.4029
C 0.5521 1.3249 0.7707
N 1.2965 1.9529 -0.3846
O 0.7084 2.8143 -1.0210
O 2.4408 1.5870 -0.5856
C 0.8540 -0.1635 0.8483
H 1.6525 -2.5835 -0.1860
H 0.1444 -2.8260 0.6979
H 0.1683 -2.9669 -1.0595
H 0.7124 -0.5482 -1.2512
H -1.7148 -1.1070 0.4966
H -1.6691 -1.2295 -1.2535
H -2.6684 0.9717 -0.4773
H -1.2173 1.1857 -1.4663
H 0.8992 1.8690 1.6468
H 1.9309 -0.3097 0.9097
H 0.4145 -0.5334 1.7790

Harmonic vibrations (cm^-1): 36, 92, 100, 163, 212, 235, 297, 303, 360, 408, 427, 451, 528, 551, 608, 731, 760, 773, 809, 868, 919, 930, 966, 982, 1024, 1041, 1112, 1121, 1156, 1170, 1217, 1267, 1277, 1295, 1327, 1336, 1350, 1366, 1392, 1398, 1410, 1419, 1476, 1483, 1502, 1507, 1508, 1606, 1787, 3011, 3026, 3032, 3041, 3056, 3087, 3106, 3112, 3115, 3120, 3131
Zero-point energy: 477.9 kJ/mol
Entropy at 298.15 K (vibrations below 60 cm^-1 counted as 60): 416.0 J/(mol K)
Rotational constants (GHz): 1.418, 1.070, 0.762

C[C@H]1CCC(=O)[C@@H]([N+](=O)[O-])C1, C7H11NO3:

22
C7H11NO3
C 1.2854 1.5688 -1.5671
C 0.3845 1.0109 -0.4754
C -0.9991 0.6714 -1.0230
C -1.9183 0.0919 0.0562
C -1.2685 -1.0913 0.7263
O -1.7667 -2.1844 0.8136
C 0.1287 -0.7817 1.2608
N 0.6920 -2.0232 1.8714
O 0.4864 -2.1868 3.0631
O 1.2927 -2.7916 1.1405
C 1.0158 -0.2305 0.1524
H 0.8479 2.4593 -2.0174
H 1.4292 0.8284 -2.3552
H 2.2654 1.8345 -1.1726
H 0.2662 1.7720 0.3043
H -0.8894 -0.0558 -1.8325
H -1.4596 1.5606 -1.4546
H -2.1015 0.8524 0.8208
H -2.8764 -0.2291 -0.3455
H 0.0356 -0.0742 2.0840
H 2.0015 0.0001 0.5576
H 1.1481 -1.0018 -0.6076

Harmonic vibrations (cm^-1): 47, 83, 111, 162, 201, 238, 246, 301, 323, 377, 432, 474, 503, 544, 662, 711, 762, 781, 848, 878, 923, 946, 974, 995, 1025, 1074, 1093, 1123, 1154, 1166, 1198, 1259, 1274, 1286, 1326, 1340, 1347, 1368, 1388, 1401, 1409, 1420, 1477, 1494, 1506, 1508, 1510, 1622, 1796, 3005, 3030, 3034, 3037, 3054, 3088, 3093, 3108, 3112, 3118, 3126
Zero-point energy: 477.9 kJ/mol
Entropy at 298.15 K (vibrations below 60 cm^-1 counted as 60): 419.0 J/(mol K)
Rotational constants (GHz): 1.812, 0.840, 0.652

CC[C@H]1C[C@@H](Br)CCC1=O, C8H13BrO:

23
C8H13BrO
C -1.3186 2.3775 -1.3739
C -0.3650 1.2096 -1.5844
C -0.3550 0.2341 -0.4174
C 0.3306 -1.0966 -0.7775
C 0.3130 -2.0532 0.3991
Br 1.1719 -3.7331 -0.1089
C 1.0083 -1.4734 1.6152
C 0.3519 -0.1424 2.0059
C 0.3335 0.7924 0.8178
O 0.8812 1.8722 0.8367
H -1.0405 2.9495 -0.4916
H -1.3050 3.0507 -2.2294
H -2.3423 2.0225 -1.2464
H 0.6493 1.5815 -1.7365
H -0.6463 0.6625 -2.4869
H -1.3877 0.0041 -0.1252
H -0.1725 -1.5434 -1.6345
H 1.3663 -0.9058 -1.0703
H -0.7096 -2.3389 0.6420
H 2.0602 -1.3073 1.3753
H 0.9694 -2.1749 2.4467
H 0.8861 0.3367 2.8228
H -0.6792 -0.3244 2.3214

Harmonic vibrations (cm^-1): 66, 92, 121, 157, 190, 214, 238, 256, 297, 364, 425, 447, 468, 572, 676, 720, 762, 796, 855, 896, 918, 972, 989, 1031, 1044, 1080, 1114, 1127, 1138, 1151, 1190, 1203, 1254, 1278, 1285, 1303, 1320, 1351, 1368, 1381, 1389, 1408, 1417, 1479, 1485, 1494, 1506, 1509, 1519, 1774, 2996, 3037, 3037, 3039, 3040, 3052, 3083, 3085, 3102, 3112, 3114, 3126, 3135
Zero-point energy: 520.7 kJ/mol
Entropy at 298.15 K (vibrations below 60 cm^-1 counted as 60): 428.8 J/(mol K)
Rotational constants (GHz): 1.975, 0.440, 0.379